# Conformers (calculated, isolated molecules, atoms numbered as in the SMILES, hydrogens last, machine-learned potential, ±0.1 kcal/mol)

## CSC[C@H](Br)C=O

conformer: shape, energy above the lowest (kcal/mol)
1: C1-S2-C3-C4 61°; S2-C3-C4-Br5 172°; C3-C4-C6-O7 -131°, 0.00
2: C1-S2-C3-C4 83°; S2-C3-C4-Br5 -169°; C3-C4-C6-O7 9°, 0.22
3: C1-S2-C3-C4 -82°; S2-C3-C4-Br5 -173°; C3-C4-C6-O7 -126°, 0.75
4: C1-S2-C3-C4 -75°; S2-C3-C4-Br5 -69°; C3-C4-C6-O7 -2°, 1.53
5: C1-S2-C3-C4 -169°; S2-C3-C4-Br5 -65°; C3-C4-C6-O7 -2°, 1.54

## CSC[C@H](C=O)C1CC1

1: C1-S2-C3-C4 170°; S2-C3-C4-C5 -174°; C3-C4-C5-O6 2°; C3-C4-C7-C8 -161°, 0.00
2: C1-S2-C3-C4 -111°; S2-C3-C4-C5 70°; C3-C4-C5-O6 19°; C3-C4-C7-C8 -151°, 0.25
3: C1-S2-C3-C4 -92°; S2-C3-C4-C5 -170°; C3-C4-C5-O6 -2°; C3-C4-C7-C8 -91°, 0.54
4: C1-S2-C3-C4 71°; S2-C3-C4-C5 -172°; C3-C4-C5-O6 -1°; C3-C4-C7-C8 -161°, 0.58
5: C1-S2-C3-C4 -76°; S2-C3-C4-C5 -69°; C3-C4-C5-O6 -122°; C3-C4-C7-C8 -151°, 1.02

## CSC[C@H](C=O)C1CCC1

1: C1-S2-C3-C4 108°; S2-C3-C4-C5 -72°; C3-C4-C5-O6 -19°; C3-C4-C7-C8 -172°, 0.00
2: C1-S2-C3-C4 -76°; S2-C3-C4-C5 -71°; C3-C4-C5-O6 -122°; C3-C4-C7-C8 -170°, 0.10
3: C1-S2-C3-C4 -72°; S2-C3-C4-C5 78°; C3-C4-C5-O6 -129°; C3-C4-C7-C8 -164°, 0.26
4: C1-S2-C3-C4 177°; S2-C3-C4-C5 -68°; C3-C4-C5-O6 -113°; C3-C4-C7-C8 -171°, 0.48
5: C1-S2-C3-C4 75°; S2-C3-C4-C5 -169°; C3-C4-C5-O6 -12°; C3-C4-C7-C8 66°, 0.68

## CSC[C@H](C=O)Cc1ccccc1

1: C1-S2-C3-C4 -180°; S2-C3-C4-C5 -170°; C3-C4-C5-O6 2°; C3-C4-C7-C8 55°; C4-C7-C8-C9 81°, 0.00
2: C1-S2-C3-C4 -175°; S2-C3-C4-C5 64°; C3-C4-C5-O6 -139°; C3-C4-C7-C8 -60°; C4-C7-C8-C9 -80°, 0.03
3: C1-S2-C3-C4 -78°; S2-C3-C4-C5 72°; C3-C4-C5-O6 -132°; C3-C4-C7-C8 -60°; C4-C7-C8-C9 -77°, 0.19
4: C1-S2-C3-C4 179°; S2-C3-C4-C5 -168°; C3-C4-C5-O6 -5°; C3-C4-C7-C8 -173°; C4-C7-C8-C9 -105°, 1.00
5: C1-S2-C3-C4 -74°; S2-C3-C4-C5 -67°; C3-C4-C5-O6 -156°; C3-C4-C7-C8 52°; C4-C7-C8-C9 84°, 1.09